**Vibrations, calculated (gas phase, harmonic)**

**CN(C)/C=C\O, C4H9NO**

Harmonic vibrations (cm^-1): 51, 176, 248, 264, 278, 374, 408, 570, 704, 707, 766, 906, 940, 1043, 1061, 1100, 1123, 1190, 1230, 1236, 1308, 1373, 1419, 1441, 1474, 1492, 1503, 1507, 1519, 1718, 2965, 2969, 3082, 3083, 3127, 3134, 3136, 3232, 3663
Zero-point energy: 82.2 kcal/mol
Entropy at 298.15 K (vibrations below 60 cm^-1 counted as 60): 342.8 J/(mol K)
Rotational constants (GHz): 6.196, 2.333, 2.164

**C#C[C@@]1(C#C[C@@H]2CCNCN2)SC[C@@H]2CCN[C@@H]2N1CO, C15H22N4OS**

Harmonic vibrations (cm^-1): 18, 28, 37, 69, 88, 104, 112, 120, 141, 152, 195, 207, 227, 255, 259, 301, 307, 312, 346, 367, 393, 403, 415, 455, 460, 475, 491, 517, 555, 572, 608, 643, 652, 662, 670, 675, 697, 703, 762, 769, 815, 824, 845, 856, 887, 908, 911, 927, 932, 945, 958, 1004, 1007, 1024, 1030, 1048, 1053, 1066, 1076, 1086, 1091, 1120, 1148, 1159, 1168, 1172, 1172, 1199, 1205, 1217, 1233, 1253, 1276, 1281, 1287, 1311, 1320, 1341, 1344, 1356, 1367, 1368, 1378, 1386, 1392, 1398, 1399, 1424, 1461, 1470, 1478, 1481, 1485, 1487, 1498, 1499, 1508, 1514, 1517, 2180, 2302, 3010, 3015, 3025, 3026, 3035, 3036, 3043, 3052, 3059, 3081, 3089, 3099, 3102, 3107, 3117, 3127, 3145, 3462, 3475, 3478, 3507, 3632
Zero-point energy: 229.9 kcal/mol
Entropy at 298.15 K (vibrations below 60 cm^-1 counted as 60): 602.0 J/(mol K)
Rotational constants (GHz): 0.408, 0.210, 0.179

**C=C[C@@H](O/C=C/C(=O)O)B(O)O, C6H9BO5**

Harmonic vibrations (cm^-1): 41, 48, 56, 67, 90, 162, 176, 198, 236, 250, 346, 376, 424, 463, 519, 556, 576, 601, 628, 649, 662, 683, 758, 842, 858, 940, 944, 994, 999, 1003, 1016, 1028, 1055, 1134, 1152, 1238, 1258, 1281, 1308, 1321, 1351, 1399, 1412, 1457, 1469, 1682, 1688, 1792, 3027, 3146, 3160, 3207, 3243, 3252, 3778, 3832, 3861
Zero-point energy: 99.6 kcal/mol
Entropy at 298.15 K (vibrations below 60 cm^-1 counted as 60): 476.1 J/(mol K)
Rotational constants (GHz): 1.802, 0.427, 0.366